Conformers, calculated (gas phase, atoms numbered as in the SMILES, hydrogens last, machine-learned potential, ±0.4 kJ/mol)

CCCO[C@]12CCC[C@H](/C=N\[C@@H]3CN[C@H](C(C)=O)OC3)[C@@H]1C2

conformer: shape | relative energy (kJ/mol)
1: C1-C2-C3-O4 67°; C2-C3-O4-C5 -171°; C3-O4-C5-C6 -88°; C8-C9-C10-N11 173°; C10-N11-C12-C13 -107° | 0.00
2: C1-C2-C3-O4 -62°; C2-C3-O4-C5 178°; C3-O4-C5-C6 -89°; C8-C9-C10-N11 68°; C10-N11-C12-C13 -113° | 2.92
3: C1-C2-C3-O4 -63°; C2-C3-O4-C5 178°; C3-O4-C5-C6 -91°; C8-C9-C10-N11 171°; C10-N11-C12-C13 -107° | 10.31
4: C1-C2-C3-O4 179°; C2-C3-O4-C5 -179°; C3-O4-C5-C6 -91°; C8-C9-C10-N11 171°; C10-N11-C12-C13 -104° | 11.89

CCCO[C@]12CO[C@H]1CC[C@@H](OC(F)(F)F)C2

1: C1-C2-C3-O4 -62°; C2-C3-O4-C5 -176°; C3-O4-C5-C6 167°; C10-C11-O12-C13 -112°; C11-O12-C13-F14 179° | 0.00
2: C1-C2-C3-O4 -63°; C2-C3-O4-C5 -174°; C3-O4-C5-C6 166°; C10-C11-O12-C13 -106°; C11-O12-C13-F14 -62° | 0.01
3: C1-C2-C3-O4 -179°; C2-C3-O4-C5 -175°; C3-O4-C5-C6 167°; C10-C11-O12-C13 -108°; C11-O12-C13-F14 58° | 0.48
4: C1-C2-C3-O4 180°; C2-C3-O4-C5 173°; C3-O4-C5-C6 -63°; C10-C11-O12-C13 -136°; C11-O12-C13-F14 63° | 0.90
5: C1-C2-C3-O4 -64°; C2-C3-O4-C5 160°; C3-O4-C5-C6 -66°; C10-C11-O12-C13 -66°; C11-O12-C13-F14 79° | 4.13

CCCO[C@]12CO[C@@H]1CC[C@H](OC(F)(F)F)C2

1: C1-C2-C3-O4 -65°; C2-C3-O4-C5 161°; C3-O4-C5-C6 -83°; C10-C11-O12-C13 122°; C11-O12-C13-F14 -61°; O4 on C5 axial; C6 on C5 equatorial; O7 on C8 equatorial; O12 on C11 axial | 0.00
2: C1-C2-C3-O4 -66°; C2-C3-O4-C5 157°; C3-O4-C5-C6 -79°; C10-C11-O12-C13 138°; C11-O12-C13-F14 -65° | 7.63
3: C1-C2-C3-O4 -65°; C2-C3-O4-C5 159°; C3-O4-C5-C6 -79°; C10-C11-O12-C13 107°; C11-O12-C13-F14 62° | 8.12
4: C1-C2-C3-O4 68°; C2-C3-O4-C5 -153°; C3-O4-C5-C6 -68°; C10-C11-O12-C13 142°; C11-O12-C13-F14 -63° | 8.38
5: C1-C2-C3-O4 -61°; C2-C3-O4-C5 -165°; C3-O4-C5-C6 -71°; C10-C11-O12-C13 142°; C11-O12-C13-F14 -64° | 9.03